# Conformers (computed, isolated molecules, atoms numbered as in the SMILES, hydrogens last, ±0.004 eV)

## COC(=O)c1nccc(C(F)F)n1

conformer	shape	relative energy (eV)
1	C1-O2-C3-O4 -1°; O2-C3-C5-N6 -21°; C8-C9-C10-F11 -62°	0.000
2	C1-O2-C3-O4 0°; O2-C3-C5-N6 -162°; C8-C9-C10-F11 56°	0.006
3	C1-O2-C3-O4 0°; O2-C3-C5-N6 -179°; C8-C9-C10-F11 59°	0.007

## C=CCCC(=C=O)S(C)(=O)=O

conformer	shape	relative energy (eV)
1	C1-C2-C3-C4 -108°; C2-C3-C4-C5 68°; C3-C4-C5-C6 -83°; C4-C5-S8-C9 81°	0.000
2	C1-C2-C3-C4 119°; C2-C3-C4-C5 -62°; C3-C4-C5-C6 101°; C4-C5-S8-C9 87°	0.035
3	C1-C2-C3-C4 0°; C2-C3-C4-C5 178°; C3-C4-C5-C6 91°; C4-C5-S8-C9 -79°	0.057
4	C1-C2-C3-C4 -113°; C2-C3-C4-C5 -60°; C3-C4-C5-C6 -51°; C4-C5-S8-C9 -76°	0.080

## OCCCCCF

conformer	shape	relative energy (eV)
1	H8-O1-C2-C3 71°; O1-C2-C3-C4 -64°; C2-C3-C4-C5 -178°; C3-C4-C5-C6 -179°; C4-C5-C6-F7 -62°	0.000
2	H8-O1-C2-C3 175°; O1-C2-C3-C4 56°; C2-C3-C4-C5 59°; C3-C4-C5-C6 175°; C4-C5-C6-F7 -64°	0.002
3	H8-O1-C2-C3 -66°; O1-C2-C3-C4 -62°; C2-C3-C4-C5 178°; C3-C4-C5-C6 179°; C4-C5-C6-F7 -63°	0.003
4	H8-O1-C2-C3 178°; O1-C2-C3-C4 -64°; C2-C3-C4-C5 176°; C3-C4-C5-C6 61°; C4-C5-C6-F7 58°	0.007
5	H8-O1-C2-C3 -40°; O1-C2-C3-C4 -65°; C2-C3-C4-C5 66°; C3-C4-C5-C6 61°; C4-C5-C6-F7 -73°	0.011

## C=CC[C@H](O)/C=C/C(=O)CCO

conformer	shape	relative energy (eV)
1	C1-C2-C3-C4 121°; C2-C3-C4-O5 60°; C3-C4-O5-H19 174°; C3-C4-C6-C7 111°; C6-C7-C8-O9 -5°; hydrogen bond O12-H···O9 2.14 Å	0.000
2	C1-C2-C3-C4 108°; C2-C3-C4-O5 60°; C3-C4-O5-H19 -64°; C3-C4-C6-C7 132°; C6-C7-C8-O9 3°; hydrogen bond O12-H···O9 2.14 Å	0.016
3	C1-C2-C3-C4 106°; C2-C3-C4-O5 -61°; C3-C4-O5-H19 47°; C3-C4-C6-C7 -14°; C6-C7-C8-O9 6°; hydrogen bond O12-H···O9 2.14 Å	0.020
4	C1-C2-C3-C4 -117°; C2-C3-C4-O5 -170°; C3-C4-O5-H19 -60°; C3-C4-C6-C7 -117°; C6-C7-C8-O9 -2°; hydrogen bond O12-H···O9 2.16 Å	0.061
5	C1-C2-C3-C4 131°; C2-C3-C4-O5 60°; C3-C4-O5-H19 63°; C3-C4-C6-C7 -26°; C6-C7-C8-O9 180°; hydrogen bond O12-H···O9 2.14 Å	0.079

## O=C(O)[C@H](CCO)C1CC1

conformer	shape	relative energy (eV)
1	O1-C2-O3-H11 -1°; O1-C2-C4-C5 83°; C2-C4-C5-C6 54°; C4-C5-C6-O7 54°; C5-C6-O7-H17 -80°	0.000
2	O1-C2-O3-H11 -1°; O1-C2-C4-C5 -126°; C2-C4-C5-C6 62°; C4-C5-C6-O7 64°; C5-C6-O7-H17 -171°	0.035
3	O1-C2-O3-H11 1°; O1-C2-C4-C5 36°; C2-C4-C5-C6 66°; C4-C5-C6-O7 179°; C5-C6-O7-H17 65°	0.041
4	O1-C2-O3-H11 -1°; O1-C2-C4-C5 -117°; C2-C4-C5-C6 174°; C4-C5-C6-O7 -56°; C5-C6-O7-H17 -67°	0.042
5	O1-C2-O3-H11 -1°; O1-C2-C4-C5 -135°; C2-C4-C5-C6 63°; C4-C5-C6-O7 61°; C5-C6-O7-H17 69°	0.066

## C=CCC(=C)CO/C=C/P(C)C

conformer	shape	relative energy (eV)
1	C1-C2-C3-C4 -113°; C2-C3-C4-C5 -117°; C3-C4-C6-O7 55°; C4-C6-O7-C8 -175°; C6-O7-C8-C9 -2°	0.000
2	C1-C2-C3-C4 -116°; C2-C3-C4-C5 12°; C3-C4-C6-O7 -40°; C4-C6-O7-C8 -73°; C6-O7-C8-C9 0°	0.027
3	C1-C2-C3-C4 118°; C2-C3-C4-C5 -11°; C3-C4-C6-O7 -41°; C4-C6-O7-C8 -71°; C6-O7-C8-C9 0°	0.034
4	C1-C2-C3-C4 -118°; C2-C3-C4-C5 16°; C3-C4-C6-O7 -176°; C4-C6-O7-C8 -180°; C6-O7-C8-C9 0°	0.044
5	C1-C2-C3-C4 -115°; C2-C3-C4-C5 9°; C3-C4-C6-O7 -52°; C4-C6-O7-C8 -67°; C6-O7-C8-C9 168°	0.074